Conformers of N#C/C=C\C=C/B(O)O (calculated, gas phase, atoms numbered as in the SMILES, hydrogens last, from a machine-learned potential, ±0.4 kJ/mol)

| conformer | shape | energy above the lowest (kJ/mol) |
| --- | --- | --- |
| 1 | C3-C4-C5-C6 -180°; C5-C6-B7-O8 -2°; C6-B7-O8-H14 -180°; C6-B7-O9-H15 0° | 0.00 |
| 2 | C3-C4-C5-C6 -177°; C5-C6-B7-O8 -140°; C6-B7-O8-H14 -178°; C6-B7-O9-H15 6° | 8.02 |
| 3 | C3-C4-C5-C6 -180°; C5-C6-B7-O8 -178°; C6-B7-O8-H14 -180°; C6-B7-O9-H15 -180° | 10.72 |